## Heats of reaction, computed (gas phase, 298.15 K, machine-learned potential, ±0.7 kcal/mol)

| reaction | type | reaction enthalpy (kcal/mol) |
| --- | --- | --- |
| COC(=O)COC(=O)C(N)C(N)=O + water (O) ⇌ methanol (CO) + NC(=O)C(N)C(=O)OCC(=O)O | hydrolysis of the C(=O)-O bond | 2.8 |
| COC(=O)COC(=O)C(N)C(N)=O + water (O) ⇌ COC(=O)COC(=O)C(N)C(=O)O + ammonia (N) | hydrolysis of the C(=O)-N bond | 4.8 |
| COC(=O)COC(=O)C(N)C(N)=O + methane (C) ⇌ COC(=O)COC(=O)C(C)N + formamide (NC=O) | exchange of groups with methane | 7.8 |
| COC(=O)COC(=O)C(N)C(N)=O + water (O) ⇌ COC(=O)CO + NC(=O)C(N)C(=O)O | hydrolysis of the C(=O)-O bond | -2.3 |
| COC(=O)COC(=O)C(N)C=O + hydrogen ([H][H]) ⇌ COC(=O)COC(=O)C(N)CO | hydrogenation of the C=O bond | -20.4 |
| COC(=O)COC(=O)C(N)C=O + methane (C) ⇌ formaldehyde (C=O) + COC(=O)COC(=O)C(C)N | exchange of groups with methane | 8.7 |
| COC(=O)COC(=O)C(N)C=O + methane (C) ⇌ COC(=O)C(N)C=O + methyl acetate (COC(C)=O) | exchange of groups with methane | 2.3 |
| COC(=O)COC(=O)C(N)C=O + methanol (CO) ⇌ COC(=O)COC(=O)C(N)C(O)OC | addition of methanol to the carbonyl group | -15.4 |
| COC(=O)COC(=O)C(N)CN + water (O) ⇌ COC(=O)CO + NCC(N)C(=O)O | hydrolysis of the C(=O)-O bond | 0.1 |
| COC(=O)COC(=O)C(N)CN + chlorine (ClCl) ⇌ NCC(N)C(=O)OCC(=O)OCCl + hydrogen chloride (Cl) | chlorination of a saturated carbon | -25.5 |
| COC(=O)COC(=O)C(N)CN + methane (C) ⇌ COC(=O)C(N)CN + methyl acetate (COC(C)=O) | exchange of groups with methane | 2.4 |
| COC(=O)COC(=O)C(N)CN + chlorine (ClCl) ⇌ COC(=O)COC(=O)C(N)C(N)Cl + hydrogen chloride (Cl) | chlorination of a saturated carbon | -34.7 |
| COC(=O)COC(=O)C(N)CO + methane (C) ⇌ CCOC(=O)C(N)CO + methyl formate (COC=O) | exchange of groups with methane | 6.3 |
| COC(=O)COC(=O)C(N)CO + water (O) ⇌ methanol (CO) + NC(CO)C(=O)OCC(=O)O | hydrolysis of the C(=O)-O bond | 5.6 |
| COC(=O)COC(=O)C(N)CO + chlorine (ClCl) ⇌ COC(=O)COC(=O)C(N)(Cl)CO + hydrogen chloride (Cl) | chlorination of a saturated carbon | -31.4 |
| COC(=O)COC(=O)C(N)CO ⇌ COC(=O)COC(=O)C(N)C=O + hydrogen ([H][H]) | loss of hydrogen from the alcohol | 20.4 |
| COC(=O)COC(=O)C(N)Cc1ccccc1 + chlorine (ClCl) ⇌ COC(=O)COC(=O)C(N)Cc1cccc(Cl)c1 + hydrogen chloride (Cl) | chlorination of the aromatic ring | -28.2 |
| COC(=O)COC(=O)C(N)Cc1ccccc1 + chlorine (ClCl) ⇌ NC(Cc1ccccc1)C(=O)OCC(=O)OCCl + hydrogen chloride (Cl) | chlorination of a saturated carbon | -25.7 |
| COC(=O)COC(=O)C(N)Cc1ccccc1 + methane (C) ⇌ CCOC(=O)C(N)Cc1ccccc1 + methyl formate (COC=O) | exchange of groups with methane | 6.1 |
| COC(=O)COC(=O)C(N)Cc1ccccc1 + methane (C) ⇌ ethylbenzene (CCc1ccccc1) + COC(=O)COC(=O)CN | exchange of groups with methane | 6.2 |
| COC(=O)COC(=O)C(N)O + water (O) ⇌ COC(=O)CO + NC(O)C(=O)O | hydrolysis of the C(=O)-O bond | 0.1 |
| COC(=O)COC(=O)C(N)O + methane (C) ⇌ CC(N)O + COC(=O)COC=O | exchange of groups with methane | 6.6 |
| COC(=O)COC(=O)C(N)O ⇌ COC(=O)COC(=O)C(N)=O + hydrogen ([H][H]) | loss of hydrogen from the alcohol | 4.8 |
| COC(=O)COC(=O)C(N)O + methane (C) ⇌ COC(=O)COC(C)=O + NCO | exchange of groups with methane | 3.3 |
| COC(=O)COC(=O)C(N)OC + water (O) ⇌ COC(=O)CO + COC(N)C(=O)O | hydrolysis of the C(=O)-O bond | 2.3 |
| COC(=O)COC(=O)C(N)OC + water (O) ⇌ methanol (CO) + COC(N)C(=O)OCC(=O)O | hydrolysis of the C(=O)-O bond | 5.3 |
| COC(=O)COC(=O)C(N)OC + methane (C) ⇌ COC(=O)C(N)OC + methyl acetate (COC(C)=O) | exchange of groups with methane | 2.4 |
| COC(=O)COC(=O)C(N)OC + methane (C) ⇌ COC(=O)COC=O + COC(C)N | exchange of groups with methane | 6.1 |
| COC(=O)COC(=O)C(N)[N+](=O)[O-] + water (O) ⇌ methanol (CO) + NC(C(=O)OCC(=O)O)[N+](=O)[O-] | hydrolysis of the C(=O)-O bond | 5.7 |
| COC(=O)COC(=O)C(N)[N+](=O)[O-] + methane (C) ⇌ COC(=O)C(N)[N+](=O)[O-] + methyl acetate (COC(C)=O) | exchange of groups with methane | 0.3 |
| COC(=O)COC(=O)C(N)[N+](=O)[O-] + chlorine (ClCl) ⇌ COC(=O)COC(=O)C(N)(Cl)[N+](=O)[O-] + hydrogen chloride (Cl) | chlorination of a saturated carbon | -24.1 |
| COC(=O)COC(=O)C(N)[N+](=O)[O-] + methane (C) ⇌ CCOC(=O)C(N)[N+](=O)[O-] + methyl formate (COC=O) | exchange of groups with methane | 4.2 |